**Calculated bonds broken and formed (isolated molecules, 298.15 K, bond dissociation enthalpies in kJ/mol, from a machine-learned potential, ±2 kJ/mol)**

C#Cc1cnccc1F + CCl (chloromethane) -> C (methane) + C#Cc1c(F)ccnc1Cl; broken H-C in C#Cc1cnccc1F 454.7, C-Cl in CCl (chloromethane) 349.7; formed H-C in C (methane) 438.0, C-Cl in C#Cc1c(F)ccnc1Cl 387.0; ΔH 804.4 - 825.0 = -20.6 kJ/mol